Conformers of C[S@@](=O)CC=C=COC(F)(F)F (computed, isolated molecules, atoms numbered as in the SMILES, hydrogens last, from a machine-learned potential, ±0.004 eV)

| conformer | shape | energy above the lowest (eV) |
| --- | --- | --- |
| 1 | C1-S2-C4-C5 -61°; S2-C4-C5-C6 131°; C6-C7-O8-C9 6°; C7-O8-C9-F10 -62° | 0.000 |
| 2 | C1-S2-C4-C5 -62°; S2-C4-C5-C6 118°; C6-C7-O8-C9 -168°; C7-O8-C9-F10 179° | 0.028 |
| 3 | C1-S2-C4-C5 -173°; S2-C4-C5-C6 -119°; C6-C7-O8-C9 2°; C7-O8-C9-F10 -62° | 0.059 |
| 4 | C1-S2-C4-C5 60°; S2-C4-C5-C6 83°; C6-C7-O8-C9 -180°; C7-O8-C9-F10 179° | 0.096 |